Bonds broken and formed, computed (gas phase, 298.15 K, bond dissociation enthalpies in kcal/mol, ±0.5 kcal/mol)

CCCCC(C)=O + hydrogen fluoride (F) -> CCCF + acetone (CC(C)=O)
Broken: C-C in CCCCC(C)=O 83.9, F-H in hydrogen fluoride (F) 136.3
Formed: C-F in CCCF 113.3, C-H in acetone (CC(C)=O) 96.4
ΔH = 220.2 - 209.7 = 10.5 kcal/mol

CCCCCC(=O)O + chlorine (ClCl) -> CCC(Cl)CCC(=O)O + hydrogen chloride (Cl)
Broken: C-H in CCCCCC(=O)O 99.1, Cl-Cl in chlorine (ClCl) 57.8
Formed: C-Cl in CCC(Cl)CCC(=O)O 86.2, H-Cl in hydrogen chloride (Cl) 103.0
ΔH = 156.9 - 189.2 = -32.3 kcal/mol

CCCCCCl + hydrogen sulfide (S) -> CCCCS + chloromethane (CCl)
Broken: C-C in CCCCCCl 88.6, S-H in hydrogen sulfide (S) 90.9
Formed: C-S in CCCCS 74.6, C-H in chloromethane (CCl) 99.1
ΔH = 179.5 - 173.7 = 5.8 kcal/mol

CCCCCl + hydrogen peroxide (OO) -> OCCCl + ethanol (CCO)
Broken: C-C in CCCCCl 88.6, O-O in hydrogen peroxide (OO) 50.1
Formed: C-O in OCCCl 94.9, C-O in ethanol (CCO) 93.9
ΔH = 138.7 - 188.8 = -50.1 kcal/mol

CCCCOC + bromine (BrBr) -> COCCBr + bromoethane (CCBr)
Broken: C-C in CCCCOC 89.4, Br-Br in bromine (BrBr) 46.0
Formed: C-Br in COCCBr 71.2, C-Br in bromoethane (CCBr) 70.9
ΔH = 135.4 - 142.1 = -6.7 kcal/mol